Computed proton affinities (isolated molecules, 298.15 K, ±2 kJ/mol)

Cc1ccc2ccc(N(C)C)nc2c1:

{"ion_formed": "Cc1ccc2ccc(N(C)C)[nH+]c2c1", "atom": "N", "proton_affinity_kj_per_mol": 1004}
{"ion_formed": "Cc1ccc2ccc([NH+](C)C)nc2c1", "atom": "N", "proton_affinity_kj_per_mol": 948}

COC(=O)c1ccc(S)nn1:

{"ion_formed": "COC(=O)c1ccc(S)n[nH+]1", "atom": "N", "proton_affinity_kj_per_mol": 926}
{"ion_formed": "COC(=O)c1ccc(S)[nH+]n1", "atom": "N", "proton_affinity_kj_per_mol": 905}
{"ion_formed": "COC(=[OH+])c1ccc(S)nn1", "atom": "O", "proton_affinity_kj_per_mol": 867}
{"ion_formed": "COC(=O)c1ccc([SH2+])nn1", "atom": "S", "proton_affinity_kj_per_mol": 742}

COC(=O)C1CCC(OC(F)(F)F)CC1:

{"ion_formed": "COC(=[OH+])C1CCC(OC(F)(F)F)CC1", "atom": "O", "proton_affinity_kj_per_mol": 824}

[SiH3]CO[SiH2]c1ccc(Cl)cc1:

{"ion_formed": "[SiH3]C[OH+][SiH2]c1ccc(Cl)cc1", "atom": "O", "proton_affinity_kj_per_mol": 819}

C=CCC(O)C[N+](=O)[O-]:

{"ion_formed": "C=CCC([OH2+])C[N+](=O)[O-]", "atom": "O", "proton_affinity_kj_per_mol": 814}

C=CC(C)CC(C=C)C(=O)O:

{"ion_formed": "C=CC(C)CC(C=C)C(O)=[OH+]", "atom": "O", "proton_affinity_kj_per_mol": 823}

CCCC(O)(C#N)C(=O)OC:

{"ion_formed": "CCCC(O)(C#N)C(=[OH+])OC", "atom": "O", "proton_affinity_kj_per_mol": 802}
{"ion_formed": "CCCC(O)(C#[NH+])C(=O)OC", "atom": "N", "proton_affinity_kj_per_mol": 794}
{"ion_formed": "CCCC(O)(C#N)C(=O)[OH+]C", "atom": "O", "proton_affinity_kj_per_mol": 722}